**Heats of reaction, calculated (isolated molecules, 298.15 K, machine-learned potential, ±3 kJ/mol)**

reaction	heat of reaction (kJ/mol)
CN(C)c1cc(N(C)C)[nH]n1 + chlorine, ClCl = CN(C)c1cc(N(C)CCl)n[nH]1 + hydrogen chloride, Cl	-142
CN(C)c1cc(N(C)C)[nH]n1 + chlorine, ClCl = CN(C)c1cc(N(C)CCl)[nH]n1 + hydrogen chloride, Cl	-138
CN(C)c1cc(N(C)C)[nH]n1 + nitric acid, O[N+](=O)[O-] = CN(C)c1n[nH]c(N(C)C)c1[N+](=O)[O-] + water, O	-109
CN(C)c1cc(N(C)C)[nH]n1 + chlorine, ClCl = CN(C)c1n[nH]c(N(C)C)c1Cl + hydrogen chloride, Cl	-104